# Conformers, calculated (gas phase, atoms numbered as in the SMILES, hydrogens last, ±0.1 kcal/mol)

## C1CNC[C@H](CCC[C@H]2CCC[C@@H]3CCCC[C@@H]3C2)C1

conformer: shape, relative energy (kcal/mol)
1: C4-C5-C6-C7 -175°; C5-C6-C7-C8 -59°; C6-C7-C8-C9 -173°; C7-C8-C9-C10 179°; C6 on C5 axial; C12 on C13 equatorial; C19 on C18 axial, 0.00
2: C4-C5-C6-C7 65°; C5-C6-C7-C8 179°; C6-C7-C8-C9 -61°; C7-C8-C9-C10 -177°; C6 on C5 axial; C12 on C13 equatorial; C19 on C18 axial, 0.94
3: C4-C5-C6-C7 65°; C5-C6-C7-C8 169°; C6-C7-C8-C9 59°; C7-C8-C9-C10 62°; C6 on C5 axial; C12 on C13 equatorial; C19 on C18 axial, 1.75
4: C4-C5-C6-C7 71°; C5-C6-C7-C8 -177°; C6-C7-C8-C9 -63°; C7-C8-C9-C10 98°; C6 on C5 axial; C12 on C13 equatorial; C19 on C18 axial, 2.77
5: C4-C5-C6-C7 -53°; C5-C6-C7-C8 -177°; C6-C7-C8-C9 -179°; C7-C8-C9-C10 162°, 5.95

## N#CN1CC[C@H](C(=O)O)C1

1: C5-C6-C7-O8 -2°; C6-C7-O9-H16 179°, 0.00
2: C5-C6-C7-O8 -96°; C6-C7-O9-H16 -177°, 0.02
3: C5-C6-C7-O8 -100°; C6-C7-O9-H16 -178°, 0.31
4: C5-C6-C7-O8 -2°; C6-C7-O9-H16 179°, 0.35
5: C5-C6-C7-O8 108°; C6-C7-O9-H16 -3°; hydrogen bond O9-H···N3 1.98 Å, 3.61

## CS(=O)(=O)c1cccc(OP(=O)(O)O)c1

1: C1-S2-C5-C6 102°; C8-C9-O10-P11 -111°; C9-O10-P11-O12 -51°; O10-P11-O13-H22 -151°; O10-P11-O14-H23 99°, 0.00
2: C1-S2-C5-C6 87°; C8-C9-O10-P11 57°; C9-O10-P11-O12 -61°; O10-P11-O13-H22 -148°; O10-P11-O14-H23 114°, 0.19
3: C1-S2-C5-C6 -99°; C8-C9-O10-P11 -156°; C9-O10-P11-O12 -64°; O10-P11-O13-H22 -141°; O10-P11-O14-H23 115°, 0.26
4: C1-S2-C5-C6 -99°; C8-C9-O10-P11 -171°; C9-O10-P11-O12 -57°; O10-P11-O13-H22 106°; O10-P11-O14-H23 -148°, 0.30